Conformers (computed, gas phase, atoms numbered as in the SMILES, hydrogens last, ±0.004 eV)

CCc1cccc(NC(=O)CC(F)(F)F)c1:

conformer	shape	relative energy (eV)
1	C1-C2-C3-C4 100°; C6-C7-N8-C9 -174°; C7-N8-C9-O10 -2°; N8-C9-C11-C12 -56°; C9-C11-C12-F13 69°	0.000
2	C1-C2-C3-C4 -93°; C6-C7-N8-C9 178°; C7-N8-C9-O10 -2°; N8-C9-C11-C12 -56°; C9-C11-C12-F13 -171°	0.001
3	C1-C2-C3-C4 84°; C6-C7-N8-C9 1°; C7-N8-C9-O10 -2°; N8-C9-C11-C12 -53°; C9-C11-C12-F13 -51°	0.007
4	C1-C2-C3-C4 -88°; C6-C7-N8-C9 -2°; C7-N8-C9-O10 -2°; N8-C9-C11-C12 -57°; C9-C11-C12-F13 -171°	0.008

CCc1cccc(NC(=O)CF)c1:

conformer	shape	relative energy (eV)
1	C1-C2-C3-C4 -90°; C6-C7-N8-C9 179°; C7-N8-C9-O10 0°; N8-C9-C11-F12 0°	0.000
2	C1-C2-C3-C4 -89°; C6-C7-N8-C9 -1°; C7-N8-C9-O10 0°; N8-C9-C11-F12 -1°	0.007
3	C1-C2-C3-C4 147°; C6-C7-N8-C9 -178°; C7-N8-C9-O10 0°; N8-C9-C11-F12 0°	0.032
4	C1-C2-C3-C4 12°; C6-C7-N8-C9 -180°; C7-N8-C9-O10 0°; N8-C9-C11-F12 0°	0.037

CCc1cccc(NC(=O)CN)c1:

conformer	shape	relative energy (eV)
1	C1-C2-C3-C4 91°; C6-C7-N8-C9 -177°; C7-N8-C9-O10 0°; N8-C9-C11-N12 15°; C9-C11-N12-H25 88°; hydrogen bond N8-H···N12 2.10 Å	0.000
2	C1-C2-C3-C4 -90°; C6-C7-N8-C9 -3°; C7-N8-C9-O10 0°; N8-C9-C11-N12 -15°; C9-C11-N12-H25 152°; hydrogen bond N8-H···N12 2.10 Å	0.008
3	C1-C2-C3-C4 -18°; C6-C7-N8-C9 177°; C7-N8-C9-O10 1°; N8-C9-C11-N12 -15°; C9-C11-N12-H25 153°; hydrogen bond N8-H···N12 2.10 Å	0.040
4	C1-C2-C3-C4 -29°; C6-C7-N8-C9 0°; C7-N8-C9-O10 0°; N8-C9-C11-N12 15°; C9-C11-N12-H25 -152°; hydrogen bond N8-H···N12 2.10 Å	0.047

CCc1cccc(NC(=O)COC(C)=O)c1:

conformer	shape	relative energy (eV)
1	C1-C2-C3-C4 -92°; C6-C7-N8-C9 179°; C7-N8-C9-O10 -3°; N8-C9-C11-O12 -69°; C9-C11-O12-C13 89°; hydrogen bond N8-H···O15 2.00 Å	0.000
2	C1-C2-C3-C4 98°; C6-C7-N8-C9 -177°; C7-N8-C9-O10 -1°; N8-C9-C11-O12 2°; C9-C11-O12-C13 -178°	0.005
3	C1-C2-C3-C4 -89°; C6-C7-N8-C9 0°; C7-N8-C9-O10 3°; N8-C9-C11-O12 69°; C9-C11-O12-C13 -89°; hydrogen bond N8-H···O15 2.00 Å	0.006
4	C1-C2-C3-C4 -87°; C6-C7-N8-C9 -1°; C7-N8-C9-O10 -3°; N8-C9-C11-O12 -70°; C9-C11-O12-C13 89°; hydrogen bond N8-H···O15 2.00 Å	0.009
5	C1-C2-C3-C4 -93°; C6-C7-N8-C9 171°; C7-N8-C9-O10 -1°; N8-C9-C11-O12 -13°; C9-C11-O12-C13 -88°	0.037

CCc1cccc(NC(=O)COC)c1:

conformer	shape	relative energy (eV)
1	C1-C2-C3-C4 -98°; C6-C7-N8-C9 175°; C7-N8-C9-O10 1°; N8-C9-C11-O12 1°; C9-C11-O12-C13 -180°; hydrogen bond N8-H···O12 2.04 Å	0.000
2	C1-C2-C3-C4 90°; C6-C7-N8-C9 1°; C7-N8-C9-O10 0°; N8-C9-C11-O12 0°; C9-C11-O12-C13 -180°; hydrogen bond N8-H···O12 2.03 Å	0.008
3	C1-C2-C3-C4 -87°; C6-C7-N8-C9 177°; C7-N8-C9-O10 -1°; N8-C9-C11-O12 -18°; C9-C11-O12-C13 -82°; hydrogen bond N8-H···O12 2.13 Å	0.023
4	C1-C2-C3-C4 -88°; C6-C7-N8-C9 3°; C7-N8-C9-O10 0°; N8-C9-C11-O12 19°; C9-C11-O12-C13 82°; hydrogen bond N8-H···O12 2.13 Å	0.031
5	C1-C2-C3-C4 144°; C6-C7-N8-C9 -179°; C7-N8-C9-O10 0°; N8-C9-C11-O12 -1°; C9-C11-O12-C13 179°; hydrogen bond N8-H···O12 2.04 Å	0.031

CCc1cccc(NC(=O)CS(C)(=O)=O)c1:

conformer	shape	relative energy (eV)
1	C1-C2-C3-C4 -95°; C6-C7-N8-C9 169°; C7-N8-C9-O10 3°; N8-C9-C11-S12 53°; C9-C11-S12-C13 54°; hydrogen bond N8-H···O14 2.05 Å	0.000
2	C1-C2-C3-C4 -98°; C6-C7-N8-C9 -175°; C7-N8-C9-O10 -2°; N8-C9-C11-S12 -53°; C9-C11-S12-C13 -53°; hydrogen bond N8-H···O15 2.06 Å	0.002
3	C1-C2-C3-C4 85°; C6-C7-N8-C9 9°; C7-N8-C9-O10 -2°; N8-C9-C11-S12 -53°; C9-C11-S12-C13 -55°; hydrogen bond N8-H···O15 2.04 Å	0.004
4	C1-C2-C3-C4 -90°; C6-C7-N8-C9 10°; C7-N8-C9-O10 -3°; N8-C9-C11-S12 -53°; C9-C11-S12-C13 -54°; hydrogen bond N8-H···O15 2.05 Å	0.005
5	C1-C2-C3-C4 -80°; C6-C7-N8-C9 -176°; C7-N8-C9-O10 -2°; N8-C9-C11-S12 -51°; C9-C11-S12-C13 -55°; hydrogen bond N8-H···O15 2.04 Å	0.005